Relaxed molecules, calculated positions (Å). Atoms in no particular order

atom	x (Å)	y (Å)	z (Å)
C1	-0.16	-0.14	0.11
H2	-1.82	2.53	-0.90
H3	-1.71	-1.23	0.98
N4	-1.45	-0.39	0.50
C5	-2.25	0.65	0.14
H6	2.93	-1.63	0.22
C7	0.87	-1.13	0.39
C8	-0.15	1.09	-0.52
H9	-3.30	0.64	0.36
H10	0.72	1.57	-0.94
H11	2.29	-0.70	-1.15
C12	2.27	-0.82	-0.07
O13	0.59	-2.16	0.98
H14	2.62	0.11	0.38
C15	-1.47	1.59	-0.50

Bonds of each atom but hydrogen, with their lengths:
C1: N4 1.37, C7 1.46, C8 1.38
N4: C1 1.37, H3 1.00, C5 1.36
C5: N4 1.36, H9 1.07, C15 1.38
C7: C1 1.46, C12 1.51, O13 1.22
C8: C1 1.38, H10 1.08, C15 1.41
C12: H6 1.08, C7 1.51, H11 1.09, H14 1.09
O13: C7 1.22
C15: H2 1.08, C5 1.38, C8 1.41

Double bond: C7=O13
Aromatic bonds: C1:N4, C1:C8, N4:C5, C5:C15, C8:C15

SMILES: CC(=O)c1ccc[nH]1

Atoms in the order of the SMILES: C12, C7, O13, C1, C8, C15, C5, N4


atom	x (Å)	y (Å)	z (Å)
H1	-1.38	-1.65	-0.61
H2	-0.03	1.86	0.26
H3	1.74	-1.31	1.33
C4	0.11	-0.03	1.31
H5	1.67	1.08	-0.64
C6	2.18	0.25	-0.15
H7	-1.10	1.69	1.66
H8	-1.40	-1.30	-2.36
O9	-1.78	0.80	0.04
C10	-0.65	1.16	0.82
C11	-1.76	-0.98	-1.39
H12	2.46	-0.47	-0.91
H13	-2.85	-0.97	-1.38
H14	3.10	0.62	0.30
C15	1.32	-0.42	0.88
H16	-0.39	-0.64	2.05
O17	-1.24	0.32	-1.22

Bonds of each atom but hydrogen, with their lengths:
C4: C10 1.49, C15 1.34, H16 1.08
C6: H5 1.09, H12 1.08, H14 1.09, C15 1.50
O9: C10 1.42, O17 1.45
C10: H2 1.09, C4 1.49, H7 1.09, O9 1.42
C11: H1 1.10, H8 1.08, H13 1.09, O17 1.41
C15: H3 1.08, C4 1.34, C6 1.50
O17: O9 1.45, C11 1.41

Double bond: C4=C15

C15=C4 Z: C6 and C10 on the same side

SMILES: C/C=C\COOC

Atoms in the order of the SMILES: C6, C15, C4, C10, O9, O17, C11


atom	x (Å)	y (Å)	z (Å)
H1	1.05	-0.01	-2.22
C2	0.36	0.60	0.63
N3	0.15	-1.24	2.16
N4	-1.00	0.13	-2.43
H5	0.51	1.68	0.54
C6	0.36	0.09	2.05
O7	0.53	0.86	2.98
H8	-1.81	0.50	-1.95
H9	0.18	-1.66	3.07
C10	0.20	0.41	-1.68
H11	-1.13	-0.87	-2.51
H12	0.33	1.50	-1.63
H13	0.06	-1.79	1.33
N14	0.20	-0.19	-0.35

Bonds of each atom but hydrogen, with their lengths:
C2: H5 1.09, C6 1.51, N14 1.27
N3: C6 1.35, H9 1.00, H13 1.00
N4: H8 1.01, C10 1.44, H11 1.01
C6: C2 1.51, N3 1.35, O7 1.22
O7: C6 1.22
C10: H1 1.09, N4 1.44, H12 1.10, N14 1.46
N14: C2 1.27, C10 1.46

Double bonds: C2=N14, C6=O7

N14=C2 E: C10 and C6 on opposite sides

SMILES: NC/N=C/C(N)=O

Atoms in the order of the SMILES: N4, C10, N14, C2, C6, N3, O7


atom	x (Å)	y (Å)	z (Å)
C1	-0.41	0.00	-0.58
C2	-1.41	-1.46	-2.02
H3	0.21	1.21	2.98
C4	-1.92	-1.76	-3.22
C5	0.78	0.74	2.18
H6	2.24	0.15	3.49
H7	2.73	0.17	1.94
H8	0.19	2.01	-1.03
N9	-0.87	-0.19	-1.76
H10	0.32	-0.24	2.00
H11	-2.33	-2.74	-3.41
N12	2.17	0.66	2.62
H13	-1.92	-1.02	-4.00
H14	-0.44	-0.79	0.17
H15	1.14	2.59	1.09
C16	0.70	1.60	0.97
C17	0.18	1.28	-0.23
H18	-1.39	-2.19	-1.21

Bonds of each atom but hydrogen, with their lengths:
C1: N9 1.28, H14 1.09, C17 1.45
C2: C4 1.34, N9 1.40, H18 1.09
C4: C2 1.34, H11 1.08, H13 1.08
C5: H3 1.09, H10 1.10, N12 1.46, C16 1.49
N9: C1 1.28, C2 1.40
N12: C5 1.46, H6 1.01, H7 1.01
C16: C5 1.49, H15 1.09, C17 1.35
C17: C1 1.45, H8 1.08, C16 1.35

Double bonds: C1=N9, C2=C4, C16=C17

N9=C1 E: C2 and C17 on opposite sides
C17=C16 Z: C1 and C5 on the same side

SMILES: C=C/N=C/C=C\CN

Atoms in the order of the SMILES: C4, C2, N9, C1, C17, C16, C5, N12


atom	x (Å)	y (Å)	z (Å)
C1	0.61	-0.54	2.50
H2	0.98	-1.45	2.95
H3	-1.60	-1.99	0.74
C4	0.10	0.95	-0.53
N5	-0.45	0.89	-1.66
C6	-0.15	-0.58	1.40
H7	0.37	0.27	-3.47
H8	-0.06	-2.72	1.20
H9	-0.23	-1.84	-0.33
H10	1.17	1.19	-0.42
H11	0.85	0.40	2.98
C12	-0.65	0.68	0.74
C13	0.39	1.14	-2.82
H14	-0.02	1.98	-3.38
H15	-1.71	0.59	0.50
H16	-0.52	1.53	1.43
C17	-0.52	-1.86	0.72
H18	1.43	1.37	-2.55

Bonds of each atom but hydrogen, with their lengths:
C1: H2 1.08, C6 1.34, H11 1.08
C4: N5 1.26, H10 1.10, C12 1.50
N5: C4 1.26, C13 1.45
C6: C1 1.34, C12 1.51, C17 1.50
C12: C4 1.50, C6 1.51, H15 1.09, H16 1.10
C13: N5 1.45, H7 1.09, H14 1.09, H18 1.10
C17: H3 1.09, C6 1.50, H8 1.09, H9 1.09

Double bonds: C1=C6, C4=N5

C4=N5 E: C12 and C13 on opposite sides

SMILES: C=C(C)C/C=N/C

Atoms in the order of the SMILES: C1, C6, C17, C12, C4, N5, C13


atom	x (Å)	y (Å)	z (Å)
H1	2.36	-1.95	0.78
C2	-2.81	1.68	-1.23
H3	3.70	1.60	-0.89
H4	0.10	-2.46	1.26
N5	-2.13	-0.50	-0.40
H6	-2.16	-2.32	0.64
Br7	2.18	-0.72	2.93
H8	-2.21	2.33	-1.85
H9	-3.41	2.30	-0.57
H10	4.10	-0.12	0.78
N11	0.79	-0.69	0.38
H12	1.92	1.12	-1.00
C13	3.11	0.02	0.35
C14	2.08	-0.91	0.87
H15	-2.93	-0.79	-0.93
C16	-1.89	0.84	-0.38
H17	-3.47	1.09	-1.86
O18	-1.00	1.36	0.29
H19	0.47	0.27	0.36
C20	-1.50	-1.51	0.35
C21	2.90	0.96	-0.56
C22	-0.21	-1.60	0.69

Bonds of each atom but hydrogen, with their lengths:
C2: H8 1.08, H9 1.09, C16 1.51, H17 1.09
N5: H15 1.00, C16 1.36, C20 1.41
Br7: C14 2.07
N11: C14 1.40, H19 1.01, C22 1.39
C13: H10 1.09, C14 1.48, C21 1.33
C14: H1 1.08, Br7 2.07, N11 1.40, C13 1.48
C16: C2 1.51, N5 1.36, O18 1.23
O18: C16 1.23
C20: N5 1.41, H6 1.08, C22 1.34
C21: H3 1.08, H12 1.09, C13 1.33
C22: H4 1.08, N11 1.39, C20 1.34

Double bonds: C13=C21, C16=O18, C20=C22

C14 [C@@H]: H1, Br7, N11 clockwise seen from C13
C22=C20 Z: N11 and N5 on the same side

SMILES: C=C[C@@H](Br)N/C=C\NC(C)=O

Atoms in the order of the SMILES: C21, C13, C14, Br7, N11, C22, C20, N5, C16, C2, O18